# Heats of reaction, computed (gas phase, 298.15 K, ±0.5 to 1.1 kcal/mol)

reaction	ΔH (kcal/mol)
FCc1ccco1 + O[N+](=O)[O-] → O=[N+]([O-])c1ccoc1CF + O	-27.3
FCc1ccco1 + O[N+](=O)[O-] → O=[N+]([O-])c1coc(CF)c1 + O	-27.8
FCc1ccco1 + ClCl → FC(Cl)c1ccco1 + Cl	-29.5
FCc1ccco1 + ClCl → FCc1ccc(Cl)o1 + Cl	-26.2
FCc1ccco1 + C → CF + Cc1ccco1	1.3
FCc1ccco1 + ClCl → FCc1occc1Cl + Cl	-27.6
Fc1ccc(S)o1 + O[N+](=O)[O-] → O=[N+]([O-])c1cc(F)oc1S + O	-26.6
Fc1ccc(S)o1 + ClCl → Fc1cc(Cl)c(S)o1 + Cl	-24.0
Fc1ccc(S)o1 + ClCl → Fc1oc(S)cc1Cl + Cl	-23.8
Fc1ccc(S)o1 + O[N+](=O)[O-] → O=[N+]([O-])c1cc(S)oc1F + O	-23.4
N#CCc1ccc(Br)o1 + O → NC(=O)Cc1ccc(Br)o1	-21.4
N#CCc1ccc(Br)o1 + O[N+](=O)[O-] → N#CCc1oc(Br)cc1[N+](=O)[O-] + O	-26.2
N#CCc1ccc(Br)o1 + ClCl → N#CCc1cc(Cl)c(Br)o1 + Cl	-26.9
N#CCc1ccc(Br)o1 + Cl → N#CCc1ccc(Cl)o1 + Br	0.7
N#CCc1ccc(Br)o1 + ClCl → N#CC(Cl)c1ccc(Br)o1 + Cl	-23.4
N#CCc1ccc(Br)o1 + C → CC#N + Cc1ccc(Br)o1	-3.4
N#CCc1ccc(Br)o1 + ClCl → N#CCc1oc(Br)cc1Cl + Cl	-26.7
N#CCc1ccc(Br)o1 + C → C#N + CCc1ccc(Br)o1	4.8
N#Cc1ccc(-c2ccc(-c3ccco3)o2)cc1 + ClCl → N#Cc1ccc(-c2cc(Cl)c(-c3ccco3)o2)cc1 + Cl	-25.3
N#Cc1ccc(-c2ccc(-c3ccco3)o2)cc1 + O[N+](=O)[O-] → N#Cc1ccc(-c2ccc(-c3cc([N+](=O)[O-])co3)o2)cc1 + O	-26.2
N#Cc1ccc(-c2ccc(-c3ccco3)o2)cc1 + O → NC(=O)c1ccc(-c2ccc(-c3ccco3)o2)cc1	-17.4
N#Cc1ccc(-c2ccc(-c3ccco3)o2)cc1 + ClCl → N#Cc1ccc(-c2ccc(-c3ccco3)o2)cc1Cl + Cl	-27.3
N#Cc1ccc(-c2ccc(-c3ccco3)o2)cc1 + O[N+](=O)[O-] → N#Cc1ccc(-c2oc(-c3ccco3)cc2[N+](=O)[O-])cc1 + O	-23.5
N#Cc1ccc(-c2ccc(-c3ccco3)o2)cc1 + C → C#N + Cc1ccc(-c2ccc(-c3ccco3)o2)cc1	9.2
N#Cc1ccc(-c2ccc(S)o2)cc1 + ClCl → N#Cc1ccc(-c2ccc(S)o2)c(Cl)c1 + Cl	-26.1
N#Cc1ccc(-c2ccc(S)o2)cc1 + C → C#N + Cc1ccc(-c2ccc(S)o2)cc1	8.8
N#Cc1ccc(-c2ccc(S)o2)cc1 + ClCl → N#Cc1ccc(-c2cc(Cl)c(S)o2)cc1 + Cl	-25.4
N#Cc1ccc(-c2ccc(S)o2)cc1 + O[N+](=O)[O-] → N#Cc1ccc(-c2ccc(S)o2)cc1[N+](=O)[O-] + O	-22.1
N#Cc1ccc(-c2ccc(S)o2)cc1 + O[N+](=O)[O-] → N#Cc1ccc(-c2ccc(S)o2)c([N+](=O)[O-])c1 + O	-22.0
N#Cc1ccc(-c2ccc(S)o2)cc1 + O → NC(=O)c1ccc(-c2ccc(S)o2)cc1	-17.6
N#Cc1ccc(-c2ccco2)cc1 + ClCl → N#Cc1ccc(-c2ccco2)c(Cl)c1 + Cl	-26.2
N#Cc1ccc(-c2ccco2)cc1 + O → NC(=O)c1ccc(-c2ccco2)cc1	-17.4
N#Cc1ccc(-c2ccco2)cc1 + O[N+](=O)[O-] → N#Cc1ccc(-c2ccco2)c([N+](=O)[O-])c1 + O	-22.0
N#Cc1ccc(-c2ccco2)cc1 + C → C#N + Cc1ccc(-c2ccco2)cc1	9.2
N#Cc1ccc(-c2ccco2)cc1 + ClCl → N#Cc1ccc(-c2ccc(Cl)o2)cc1 + Cl	-26.3
N#Cc1ccc(-c2ccco2)cc1 + O[N+](=O)[O-] → N#Cc1ccc(-c2occc2[N+](=O)[O-])cc1 + O	-23.7
N#Cc1ccc(-c2cccs2)o1 + O[N+](=O)[O-] → N#Cc1oc(-c2cccs2)cc1[N+](=O)[O-] + O	-22.1
N#Cc1ccc(-c2cccs2)o1 + C → C#N + Cc1ccc(-c2cccs2)o1	4.2
N#Cc1ccc(-c2cccs2)o1 + O[N+](=O)[O-] → N#Cc1ccc(-c2sccc2[N+](=O)[O-])o1 + O	-25.2
N#Cc1ccc(-c2cccs2)o1 + ClCl → N#Cc1cc(Cl)c(-c2cccs2)o1 + Cl	-25.5
N#Cc1ccc(-c2cccs2)o1 + ClCl → N#Cc1ccc(-c2cc(Cl)cs2)o1 + Cl	-26.9
N#Cc1ccc(-c2cccs2)o1 + O → NC(=O)c1ccc(-c2cccs2)o1	-21.8
N#Cc1ccc(Br)o1 + C → C#N + Cc1ccc(Br)o1	2.9
N#Cc1ccc(Br)o1 + O → NC(=O)c1ccc(Br)o1	-22.9
N#Cc1ccc(Br)o1 + ClCl → N#Cc1cc(Cl)c(Br)o1 + Cl	-24.5
N#Cc1ccc(Br)o1 + O[N+](=O)[O-] → N#Cc1oc(Br)cc1[N+](=O)[O-] + O	-21.1
N#Cc1ccc(Br)o1 + ClCl → N#Cc1oc(Br)cc1Cl + Cl	-24.6
N#Cc1ccc(Br)o1 + O[N+](=O)[O-] → N#Cc1cc([N+](=O)[O-])c(Br)o1 + O	-21.9
N#Cc1ccc(Br)o1 + Cl → N#Cc1ccc(Cl)o1 + Br	0.7